**Reaction enthalpies from bond strengths (calculated, isolated molecules, 298.15 K, bond dissociation enthalpies in kJ/mol, from a machine-learned potential, ±2 kJ/mol)**

N#CCC1C=CC=C1 + Cl (hydrogen chloride) -> N#CC(Cl)C1C=CC=C1 + [H][H] (hydrogen)
Broken: C-H in N#CCC1C=CC=C1 390, Cl-H in Cl (hydrogen chloride) 431
Formed: C-Cl in N#CC(Cl)C1C=CC=C1 301, H-H in [H][H] (hydrogen) 435
ΔH = 821 - 736 = 85 kJ/mol